## Enthalpies of isomers, calculated (isolated molecules, 298.15 K, from a machine-learned potential, ±0.3 kcal/mol)

### C16H23Cl

| isomer | relative enthalpy (kcal/mol) |
| --- | --- |
| CC(C)(C)[C@@H]1C[C@@H](c2ccccc2)CC[C@H]1Cl | 5.0 |
| CC(C)(C)[C@@H]1C[C@H](c2ccccc2)CC[C@H]1Cl | 2.7 |
| CC(C)(C)[C@@H]1C[C@H](c2ccccc2)CC[C@@H]1Cl | 0.0 |

### C11H10O2S

| isomer | relative enthalpy (kcal/mol) |
| --- | --- |
| C#CCCOC(=O)/C=C\c1cccs1 | 3.9 |
| C#CCCOC(=O)/C=C/c1cccs1 | 0.0 |

### C13H24N6S

| isomer | relative enthalpy (kcal/mol) |
| --- | --- |
| C1CC[C@@H]2CCNCC[C@H](CNc3nnn[nH]3)[C@H]2SC1 | 4.1 |
| C1CC[C@@H]2CCNCC[C@@H](CNc3nnn[nH]3)[C@@H]2SC1 | 2.4 |
| C1CC[C@@H]2CCNCC[C@H](CNc3nnn[nH]3)[C@@H]2SC1 | 1.0 |
| C1CC[C@@H]2CCNCC[C@@H](CNc3nnn[nH]3)[C@H]2SC1 | 0.0 |

### C16H18N2O

| isomer | relative enthalpy (kcal/mol) |
| --- | --- |
| O[C@@H](c1cccnn1)[C@H]1CCCc2ccccc2C1 | 1.9 |
| O[C@@H](c1cccnn1)[C@@H]1CCCc2ccccc2C1 | 0.0 |